A relaxed molecule, calculated positions (Å). Atoms in the order of the SMILES, hydrogens last

C=C/C=C(/Br)C(=O)c1cccs1

atom x y z
C1 2.703 1.629 -2.329
C2 1.675 1.414 -1.499
C3 0.420 0.853 -1.967
C4 -0.633 0.589 -1.181
Br5 -2.219 -0.122 -1.925
C6 -0.675 0.873 0.291
O7 -0.459 2.000 0.699
C8 -0.937 -0.239 1.207
C9 -1.001 -1.589 0.948
C10 -1.202 -2.353 2.120
C11 -1.288 -1.565 3.238
S12 -1.116 0.093 2.884
H13 2.633 1.392 -3.383
H14 3.632 2.048 -1.973
H15 1.759 1.670 -0.452
H16 0.345 0.624 -3.023
H17 -0.907 -2.005 -0.044
H18 -1.282 -3.428 2.138
H19 -1.447 -1.884 4.255

Angles: C1–C2–C3 122°, C2–C3–C4 124°, C3–C4–Br5 120°, C3–C4–C6 124°, Br5–C4–C6 116°, C4–C6–O7 120°, C4–C6–C8 118°, O7–C6–C8 122°, C6–C8–C9 129°, C6–C8–S12 119°, C9–C8–S12 112°, C8–C9–C10 112°, C9–C10–C11 112°, C10–C11–S12 113°, C8–S12–C11 91°

C3=C4 E: C2 and Br5 on opposite sides